Calculated electron affinities of radicals (gas phase, 298.15 K, from a machine-learned potential, ±0.6 kcal/mol):

radical: anion, electron affinity (kcal/mol)
CN(C)c1ncc([NH])cn1: CN(C)c1ncc([NH-])cn1, 37.4
[CH2]C(=O)NCNCC(N)=O: [CH2-]C(=O)NCNCC(N)=O, 44.9
CC(=O)[N]CNCC(N)=O: CC(=O)[N-]CNCC(N)=O, 77.7
CC(=O)NC[N]CC(N)=O: CC(=O)NC[N-]CC(N)=O, 43.1
CC(=O)NCN[CH]C(N)=O: CC(=O)NCN[CH-]C(N)=O, 41.9
CC(=O)NCNCC([NH])=O: CC(=O)NCNCC([NH-])=O, 84.0
[CH2]C(=O)CC=CC(=O)Cc1ccccc1: [CH2-]C(=O)CC=CC(=O)Cc1ccccc1, 54.6
CC(=O)[CH]C=CC(=O)Cc1ccccc1: CC(=O)[CH-]C=CC(=O)Cc1ccccc1, 62.5
CC(=O)CC=CC(=O)[CH]c1ccccc1: CC(=O)CC=CC(=O)[CH-]c1ccccc1, 58.8
[CH2]C(=O)OCNC(=O)c1cccc(CO)c1: [CH2-]C(=O)OCNC(=O)c1cccc(CO)c1, 53.8
CC(=O)OC[N]C(=O)c1cccc(CO)c1: CC(=O)OC[N-]C(=O)c1cccc(CO)c1, 77.6
CC(=O)OCNC(=O)c1cccc(C[O])c1: CC(=O)OCNC(=O)c1cccc(C[O-])c1, 56.7